# Computed conformers (isolated molecules, atoms numbered as in the SMILES, hydrogens last, ±0.4 kJ/mol)

## O=C([C@H]1CC[C@H](/N=N/c2ccc[nH]2)C1)[C@H]1CCc2ccccc21

{"conformer": "1", "shape": "O1-C2-C3-C4 -16°; C5-C6-N7-N8 124°; N7-N8-C9-C10 -179°; O1-C2-C15-C16 -15°", "delta_e_kj_per_mol": 0.00}
{"conformer": "2", "shape": "O1-C2-C3-C4 -69°; C5-C6-N7-N8 124°; N7-N8-C9-C10 179°; O1-C2-C15-C16 119°", "delta_e_kj_per_mol": 0.52}
{"conformer": "3", "shape": "O1-C2-C3-C4 -17°; C5-C6-N7-N8 124°; N7-N8-C9-C10 -180°; O1-C2-C15-C16 -16°", "delta_e_kj_per_mol": 1.64}
{"conformer": "4", "shape": "O1-C2-C3-C4 -106°; C5-C6-N7-N8 119°; N7-N8-C9-C10 180°; O1-C2-C15-C16 -107°", "delta_e_kj_per_mol": 7.13}
{"conformer": "5", "shape": "O1-C2-C3-C4 -74°; C5-C6-N7-N8 -44°; N7-N8-C9-C10 -179°; O1-C2-C15-C16 0°", "delta_e_kj_per_mol": 8.26}

## O=C([C@H]1CC[C@H](Sc2cccnc2)CO1)n1cnnn1

{"conformer": "1", "shape": "O1-C2-C3-C4 -10°; C5-C6-S7-C8 172°; C6-S7-C8-C9 -66°; O1-C2-N16-C17 -9°; C2 on C3 equatorial; S7 on C6 equatorial", "delta_e_kj_per_mol": 0.00}
{"conformer": "2", "shape": "O1-C2-C3-C4 -12°; C5-C6-S7-C8 -60°; C6-S7-C8-C9 90°; O1-C2-N16-C17 -7°; C2 on C3 equatorial; S7 on C6 equatorial", "delta_e_kj_per_mol": 0.96}
{"conformer": "3", "shape": "O1-C2-C3-C4 107°; C5-C6-S7-C8 173°; C6-S7-C8-C9 108°; O1-C2-N16-C17 10°; C2 on C3 equatorial; S7 on C6 equatorial", "delta_e_kj_per_mol": 5.45}
{"conformer": "4", "shape": "O1-C2-C3-C4 9°; C5-C6-S7-C8 172°; C6-S7-C8-C9 112°; O1-C2-N16-C17 175°; C2 on C3 equatorial; S7 on C6 equatorial", "delta_e_kj_per_mol": 11.90}
{"conformer": "5", "shape": "O1-C2-C3-C4 89°; C5-C6-S7-C8 170°; C6-S7-C8-C9 -72°; O1-C2-N16-C17 -179°; C2 on C3 equatorial; S7 on C6 equatorial", "delta_e_kj_per_mol": 12.42}